Computed positions (Å), relaxed molecules. Atoms in the order of the SMILES, hydrogens last

# C=CO[C@@H](/C=C/C1CC1)C(C)=O

26
C=CO[C@@H](/C=C/C1CC1)C(C)=O
C 1.966 -1.249 3.074
C 2.144 -0.041 2.535
O 1.477 0.512 1.489
C 0.434 -0.277 0.931
C -0.334 0.596 -0.008
C -1.667 0.606 -0.049
C -2.493 1.359 -1.015
C -1.922 1.901 -2.291
C -2.844 0.715 -2.336
C 0.988 -1.478 0.153
C 2.272 -1.274 -0.598
O 0.369 -2.517 0.138
H 2.584 -1.524 3.913
H 1.242 -1.966 2.721
H 2.885 0.649 2.909
H -0.219 -0.665 1.715
H 0.254 1.202 -0.685
H -2.210 -0.004 0.667
H -3.290 1.938 -0.569
H -2.299 2.849 -2.642
H -0.878 1.725 -2.498
H -3.844 0.855 -2.716
H -2.400 -0.248 -2.536
H 2.268 -0.317 -1.119
H 2.413 -2.092 -1.298
H 3.098 -1.252 0.113

C4 [C@@H]: H16, C5, C10 clockwise seen from O3
C5=C6 E: C4 and C7 on opposite sides

# C=C[C@@H](OC)OC/C=C/Cl

21
C=C[C@@H](OC)OC/C=C/Cl
C 2.631 -1.370 0.695
C 1.783 -0.433 1.112
C 1.044 0.512 0.213
O 1.310 0.193 -1.116
C 0.792 1.154 -2.020
O -0.343 0.523 0.493
C -0.974 -0.730 0.306
C -2.451 -0.569 0.437
C -3.039 0.592 0.694
Cl -4.756 0.741 0.836
H 3.134 -2.013 1.402
H 2.836 -1.505 -0.356
H 1.579 -0.296 2.167
H 1.347 1.545 0.418
H -0.297 1.190 -1.977
H 1.189 2.147 -1.795
H 1.110 0.853 -3.013
H -0.613 -1.455 1.042
H -0.733 -1.131 -0.684
H -3.047 -1.464 0.311
H -2.502 1.515 0.832

C3 [C@@H]: H14, O4, O6 clockwise seen from C2
C8=C9 E: C7 and Cl10 on opposite sides